# Acidities (calculated, isolated molecules, 298.15 K, ±0.5 kcal/mol)

## CCNC(B(O)O)C(=O)O

| ion formed | atom | deprotonation enthalpy (kcal/mol) |
| --- | --- | --- |
| CCNC(B(O)O)C(=O)[O-] | O | 331.1 |
| CCNC(B([O-])O)C(=O)O | O | 344.1 |
| CCN[C-](B(O)O)C(=O)O | C | 347.2 |

## CCNC(C(C)=O)C(=O)O

| ion formed | atom | deprotonation enthalpy (kcal/mol) |
| --- | --- | --- |
| CCNC(C(C)=O)C(=O)[O-] | O | 334.2 |
| CCN[C-](C(C)=O)C(=O)O | C | 338.0 |

## CN(C)C(N)C(=O)O

| ion formed | atom | deprotonation enthalpy (kcal/mol) |
| --- | --- | --- |
| CN(C)C(N)C(=O)[O-] | O | 338.1 |
| CN(C)[C-](N)C(=O)O | C | 367.4 |